# Electron affinities of radicals (computed, gas phase, 298.15 K, machine-learned potential, ±0.6 kcal/mol)

radical: anion, electron affinity (kcal/mol)
[O]Nc1nc2c(s1)CC(Cl)(CCO)C2: [O-]Nc1nc2c(s1)CC(Cl)(CCO)C2, 41.5
OCCC1(Cl)Cc2nc([N]O)sc2C1: OCCC1(Cl)Cc2nc([N-]O)sc2C1, 53.5
[O]CCC1(Cl)Cc2nc(NO)sc2C1: [O-]CCC1(Cl)Cc2nc(NO)sc2C1, 57.2
CC(C)(C)C1=N[N]C(C2CC2)=C1: CC(C)(C)c1cc(C2CC2)[n-]n1, 60.6
[CH2]S(=O)(=O)c1cc2cccc(C(=O)OC)c2[nH]1: [CH2-]S(=O)(=O)c1cc2cccc(C(=O)OC)c2[nH]1, 60.7
FC(F)(F)c1ccc2ccc([S])nc2c1: FC(F)(F)c1ccc2ccc([S-])nc2c1, 72.1
O=[N+]([O-])C1(S(=O)(=O)c2nnc3cncnc3n2)C[N]1: O=[N+]([O-])C1(S(=O)(=O)c2nnc3cncnc3n2)C[N-]1, 75.7
COC(=O)c1cccc2c1[N]C(S(C)(=O)=O)=C2: COC(=O)c1cccc2cc(S(C)(=O)=O)[n-]c12, 80.0